Reaction enthalpies from bond strengths (computed, gas phase, 298.15 K, bond dissociation enthalpies in kcal/mol, ±0.5 kcal/mol):

COC(C)=NCBr + Br (hydrogen bromide) -> BrBr (bromine) + CN=C(C)OC; broken Br-C in COC(C)=NCBr 60.7, Br-H in Br (hydrogen bromide) 87.2; formed Br-Br in BrBr (bromine) 46.0, C-H in CN=C(C)OC 89.1; ΔH 147.9 - 135.1 = 12.8 kcal/mol

CCNC(=O)NC + Cl (hydrogen chloride) -> CCNC(=O)NCl + C (methane); broken N-C in CCNC(=O)NC 88.8, Cl-H in Cl (hydrogen chloride) 103.0; formed N-Cl in CCNC(=O)NCl 61.6, C-H in C (methane) 104.7; ΔH 191.8 - 166.3 = 25.5 kcal/mol